Calculated dissociation curves of [O-][N+]#CBr and acetylene (C#C), Br···C (isolated molecules, molecules kept rigid in the shapes that they have in contact, zero with the same shapes far apart, ±0.1 kcal/mol)

{"distance_angstrom": 3.68, "interaction_energy_kcal_per_mol": -1.6}
{"distance_angstrom": 3.88, "interaction_energy_kcal_per_mol": -2.7}
{"distance_angstrom": 4.08, "interaction_energy_kcal_per_mol": -3.0}
{"distance_angstrom": 4.28, "interaction_energy_kcal_per_mol": -2.9}
{"distance_angstrom": 4.48, "interaction_energy_kcal_per_mol": -2.5}
{"distance_angstrom": 4.78, "interaction_energy_kcal_per_mol": -2.0}
{"distance_angstrom": 5.08, "interaction_energy_kcal_per_mol": -1.5}
{"distance_angstrom": 5.58, "interaction_energy_kcal_per_mol": -0.9}
{"distance_angstrom": 6.08, "interaction_energy_kcal_per_mol": -0.6}
{"distance_angstrom": 7.08, "interaction_energy_kcal_per_mol": -0.2}
{"distance_angstrom": 8.08, "interaction_energy_kcal_per_mol": -0.1}
{"distance_angstrom": 10.08, "interaction_energy_kcal_per_mol": 0.0}